Acidities of CSc1coc(S)n1 (calculated, isolated molecules, 298.15 K, ±1.9 kJ/mol)

ion formed	atom	deprotonation enthalpy (kJ/mol)
CSc1coc([S-])n1	S	1367.5